# Computed geometry (isolated molecules, Å, at the energy minimum)

22
C11H9NO
C -1.18 2.86 -1.35
H -0.30 -4.07 0.13
H -1.86 3.79 -2.81
H 1.83 0.18 1.44
H -1.16 -1.94 -0.75
C 1.25 -3.15 1.30
C 1.36 -0.75 1.17
H 2.67 -1.94 2.36
C -0.23 0.55 -0.26
C 0.28 -0.73 0.28
C -0.31 -1.94 -0.09
O -1.65 4.00 -1.90
C -0.64 0.67 -1.58
H -0.88 3.79 0.56
C 1.83 -1.95 1.68
H 1.62 -4.08 1.70
C -0.31 1.70 0.53
C 0.17 -3.14 0.42
N -1.11 1.80 -2.13
H -0.02 1.67 1.57
H -0.57 -0.18 -2.25
C -0.79 2.88 -0.01

Structure: Oc1ccc(-c2ccccc2)cn1

22
C8H13N
H -0.21 0.87 -3.34
H -0.43 1.21 0.15
H -2.22 0.60 1.87
H 0.80 1.00 1.40
H -1.72 1.55 4.05
H -1.42 -2.27 0.11
C -0.46 0.20 -2.53
C 0.20 -1.29 -0.68
H 2.49 -1.08 -2.19
H 0.73 -2.24 -0.73
H 0.24 -1.46 1.51
C -1.20 0.89 2.12
C -0.18 0.65 1.05
H 2.42 0.35 -1.17
C 0.50 -0.37 -1.80
H 2.13 0.50 -2.91
C 1.96 -0.13 -2.04
H -1.50 0.01 -2.31
H 0.07 1.70 3.59
C -0.94 1.41 3.32
N -1.17 -1.32 -0.15
C -0.09 -0.81 0.70

Structure: C=CC[C@H]1N[C@H]1C(=C)C

18
C6H9ClOS
H -0.19 0.21 -1.69
H 0.90 2.61 -1.11
H -0.12 -2.90 1.04
C -0.12 2.18 -1.02
O -1.09 2.87 -1.20
C 1.08 -1.30 0.21
H 1.95 0.54 -0.50
S -1.69 -1.45 0.10
H 1.98 -1.59 0.76
H 1.13 -1.77 -0.77
H -2.33 0.70 -0.61
C -0.18 0.70 -0.71
C -1.49 0.33 -0.04
C 1.06 0.22 0.04
Cl -1.61 1.14 1.57
H -0.20 -1.40 1.96
H 1.09 0.70 1.02
C -0.14 -1.82 0.95

Structure: O=C[C@H]1CCCS[C@H]1Cl